**Bond dissociation enthalpy by substituent, computed (isolated molecules, 298.15 K, from a machine-learned potential, ±1.9 kJ/mol)**

substituent      molecule                    product                      bond dissociation enthalpy (kJ/mol)
H                benzyl alcohol, OCc1ccccc1  OCc1[c]cccc1 + [H]           471
acetamido        CC(=O)Nc1cccc(CO)c1         CC(=O)Nc1cc[c]c(CO)c1 + [H]  475
cyclobutyl       OCc1cccc(C2CCC2)c1          OCc1[c]ccc(C2CCC2)c1 + [H]   472
methoxycarbonyl  COC(=O)c1cccc(CO)c1         COC(=O)c1cc[c]c(CO)c1 + [H]  473
ethynyl          C#Cc1cccc(CO)c1             C#Cc1cc[c]c(CO)c1 + [H]      475